Reaction energies (calculated, isolated molecules, 298.15 K, ±0.6 kcal/mol):

reaction	ΔH (kcal/mol)
CC(=O)CC1NC1[SiH3] + water, O ⇌ CC(O)(O)CC1NC1[SiH3]	-6.4
CC(=O)CC1NC1[SiH3] + chlorine, ClCl ⇌ CC(=O)CC1NC1([SiH3])Cl + hydrogen chloride, Cl	-30.7
CC(=O)CC1NC1[SiH3] + methane, C ⇌ acetaldehyde, CC=O + CCC1NC1[SiH3]	9.1
CC(=O)CC1NC1[SiH3] + hydrogen cyanide, C#N ⇌ CC(O)(C#N)CC1NC1[SiH3]	-14.7
CC(=O)CC1NC1[SiH3] + methylamine, CN ⇌ CN=C(C)CC1NC1[SiH3] + water, O	-0.5
CC(=O)CC1NC1[SiH3] + methane, C ⇌ acetone, CC(C)=O + CC1NC1[SiH3]	2.3
CC(=O)CC1NC1[SiH3] + chlorine, ClCl ⇌ O=C(CCl)CC1NC1[SiH3] + hydrogen chloride, Cl	-25.1
CC(=O)CC1NC1[SiH3] + hydrogen, [H][H] ⇌ CC(O)CC1NC1[SiH3]	-16.1